## Computed reaction energies (gas phase, 298.15 K, ±0.7 kcal/mol)

reaction: type, ΔH (kcal/mol), ΔG (kcal/mol)
- CC(CN)CC1CC1 + ClCl → CC(CN)CC1CC1Cl + Cl: chlorination of a saturated carbon, -28.5, -27.6
- CC(CN)CC1CC1 + C → CC + NCCCC1CC1: exchange of groups with methane, 4.2, 2.9
- O=NOCc1ccc(F)cc1 + O[N+](=O)[O-] → O=NOCc1ccc(F)c([N+](=O)[O-])c1 + O: nitration of the aromatic ring with nitric acid, -22.6, -21.1
- O=NOCc1ccc(F)cc1 + ClCl → O=NOCc1ccc(F)c(Cl)c1 + Cl: chlorination of the aromatic ring, -26.4, -25.7
- CN(C)C(O)C(=O)OCS + ClCl → CN(C)C(O)C(=O)OC(S)Cl + Cl: chlorination of a saturated carbon, -26.3, -25.3
- CN(C)C(O)C(=O)OCS + ClCl → CN(CCl)C(O)C(=O)OCS + Cl: chlorination of a saturated carbon, -31.9, -31.8
- O=P(O)(O)OC=COC(F)(F)F + Cl → O=P(O)(O)OCC(Cl)OC(F)(F)F: addition of hydrogen chloride to the C=C bond, -15.0, -3.3
- O=P(O)(O)OC=COC(F)(F)F + [H][H] → O=P(O)(O)OCCOC(F)(F)F: hydrogenation of the C=C bond, -32.9, -23.2
- CC(C)C1CCN(Br)C(=O)C1 + ClCl → CC(C)C1CC(=O)N(Br)C(Cl)C1 + Cl: chlorination of a saturated carbon, -31.8, -30.9
- CC(C)C1CCN(Br)C(=O)C1 + ClCl → CC(C)C1CC(=O)N(Br)CC1Cl + Cl: chlorination of a saturated carbon, -29.8, -29.0
- ONc1ncncn1 + O[N+](=O)[O-] → O=[N+]([O-])c1ncnc(NO)n1 + O: nitration of the aromatic ring with nitric acid, -23.3, -22.4
- ONc1ncncn1 + ClCl → ONc1ncnc(Cl)n1 + Cl: chlorination of the aromatic ring, -30.1, -29.7
- Cc1nc(C=NO)co1 + ClCl → Cc1nc(C=NO)c(Cl)o1 + Cl: chlorination of the aromatic ring, -23.1, -23.3
- Cc1nc(C=NO)co1 + C → C=NO + Cc1coc(C)n1: exchange of groups with methane, 8.1, 5.7
- COCNC(=O)OCCN + O → COCNC(=O)O + NCCO: hydrolysis of the C(=O)-O bond, 2.1, 0.9
- COCNC(=O)OCCN + ClCl → COC(Cl)NC(=O)OCCN + Cl: chlorination of a saturated carbon, -31.6, -31.0